# Computed deprotonation enthalpies of CC(=O)Nc1nc(S)co1 (gas phase, 298.15 K, ±2 kJ/mol)

ion formed	atom	deprotonation enthalpy (kJ/mol)
CC(=O)Nc1nc([S-])co1	S	1395.7
CC(=O)[N-]c1nc(S)co1	N	1418.4
[CH2-]C(=O)Nc1nc(S)co1	C	1509.9